## Conformers, calculated (isolated molecules, atoms numbered as in the SMILES, hydrogens last, machine-learned potential, ±0.1 kcal/mol)

### F[C@@H](CCCl)c1ccccc1

{"conformer": "1", "shape": "F1-C2-C3-C4 -179°; C2-C3-C4-Cl5 63°; F1-C2-C6-C7 142°", "delta_e_kcal_per_mol": 0.00}
{"conformer": "2", "shape": "F1-C2-C3-C4 -60°; C2-C3-C4-Cl5 -68°; F1-C2-C6-C7 -20°", "delta_e_kcal_per_mol": 0.02}
{"conformer": "3", "shape": "F1-C2-C3-C4 63°; C2-C3-C4-Cl5 180°; F1-C2-C6-C7 -11°", "delta_e_kcal_per_mol": 0.92}
{"conformer": "4", "shape": "F1-C2-C3-C4 -60°; C2-C3-C4-Cl5 -178°; F1-C2-C6-C7 161°", "delta_e_kcal_per_mol": 0.97}
{"conformer": "5", "shape": "F1-C2-C3-C4 63°; C2-C3-C4-Cl5 86°; F1-C2-C6-C7 164°", "delta_e_kcal_per_mol": 2.56}

### O[C@@H]1CCOC[C@@H](C(F)(F)F)C1

{"conformer": "1", "shape": "H13-O1-C2-C3 -64°; C6-C7-C8-F9 68°", "delta_e_kcal_per_mol": 0.00}
{"conformer": "2", "shape": "H13-O1-C2-C3 -180°; C6-C7-C8-F9 -51°", "delta_e_kcal_per_mol": 1.31}
{"conformer": "3", "shape": "H13-O1-C2-C3 -49°; C6-C7-C8-F9 -177°", "delta_e_kcal_per_mol": 2.34}
{"conformer": "4", "shape": "H13-O1-C2-C3 -63°; C6-C7-C8-F9 179°", "delta_e_kcal_per_mol": 2.35}
{"conformer": "5", "shape": "H13-O1-C2-C3 180°; C6-C7-C8-F9 -175°", "delta_e_kcal_per_mol": 4.03}